Calculated bond dissociation enthalpies (gas phase, 298.15 K, from a machine-learned potential, ±0.5 kcal/mol):

NCNC(=O)NCc1ccccc1

bond: radicals formed; bond dissociation enthalpy (kcal/mol)
- C-H: NCNC(=O)NCc1cc[c]cc1 + hydrogen atom ([H]); 112.8
- C-H: NCNC(=O)NCc1c[c]ccc1 + hydrogen atom ([H]); 112.5
- C-H: NCNC(=O)NCc1[c]cccc1 + hydrogen atom ([H]); 112.3
- N-H: NC[N]C(=O)NCc1ccccc1 + hydrogen atom ([H]); 103.1
- N-H: [NH]CNC(=O)NCc1ccccc1 + hydrogen atom ([H]); 102.3
- N-H: NCNC(=O)[N]Cc1ccccc1 + hydrogen atom ([H]); 102.2
- C-C: [CH2]NC(=O)NCN + phenyl radical ([c]1ccccc1); 96.8
- C-N: NCN[C]=O + [NH]Cc1ccccc1; 95.0
- C-N: [NH]CN + O=[C]NCc1ccccc1; 95.0
- C-H: N[CH]NC(=O)NCc1ccccc1 + hydrogen atom ([H]); 92.3
- C-N: [CH2]N + [NH]C(=O)NCc1ccccc1; 87.6
- C-N: amino radical ([NH2]) + [CH2]NC(=O)NCc1ccccc1; 84.1
- C-H: NCNC(=O)N[CH]c1ccccc1 + hydrogen atom ([H]); 82.0
- C-N: [NH]C(=O)NCN + benzyl radical ([CH2]c1ccccc1); 78.7

CC(=O)C=CC=C[SiH3]

- C-C: [CH]=CC(C)=O + [CH]=C[SiH3]; 114.1
- C-H: CC(=O)[C]=CC=C[SiH3] + hydrogen atom ([H]); 111.7
- C-H: CC(=O)C=CC=[C][SiH3] + hydrogen atom ([H]); 104.2
- C-H: CC(=O)C=[C]C=C[SiH3] + hydrogen atom ([H]); 100.4
- C-Si: [CH]=CC=CC(C)=O + [SiH3]; 98.9
- C-C: acetyl radical (C[C]=O) + [CH]=CC=C[SiH3]; 97.1
- C-H: CC(=O)C=C[C]=C[SiH3] + hydrogen atom ([H]); 96.9
- C-H: [CH2]C(=O)C=CC=C[SiH3] + hydrogen atom ([H]); 96.8
- Si-H: CC(=O)C=CC=C[SiH2] + hydrogen atom ([H]); 89.2
- C-C: methyl radical ([CH3]) + O=[C]C=CC=C[SiH3]; 84.4